Calculated acidities of CC1(CO)OCCO1 (gas phase, 298.15 K, from a machine-learned potential, ±1.9 kJ/mol)

| ion formed | atom | deprotonation enthalpy (kJ/mol) |
| --- | --- | --- |
| CC1(C[O-])OCCO1 | O | 1553 |